## Conformers of CC(=O)OC(=O)/C=C/[C@H](O)c1ccc(F)cc1 (calculated, gas phase, atoms numbered as in the SMILES, hydrogens last, machine-learned potential, ±0.1 kcal/mol)

conformer: shape | relative energy (kcal/mol)
1: C1-C2-O4-C5 -174°; C2-O4-C5-O6 -131°; O4-C5-C7-C8 -173°; C7-C8-C9-O10 11°; C8-C9-O10-H24 -164° | 0.00
2: C1-C2-O4-C5 35°; C2-O4-C5-O6 10°; O4-C5-C7-C8 180°; C7-C8-C9-O10 3°; C8-C9-O10-H24 -173° | 0.19
3: C1-C2-O4-C5 -156°; C2-O4-C5-O6 39°; O4-C5-C7-C8 7°; C7-C8-C9-O10 4°; C8-C9-O10-H24 -170° | 0.55
4: C1-C2-O4-C5 -36°; C2-O4-C5-O6 -11°; O4-C5-C7-C8 -2°; C7-C8-C9-O10 -122°; C8-C9-O10-H24 54° | 1.27
5: C1-C2-O4-C5 -40°; C2-O4-C5-O6 -10°; O4-C5-C7-C8 -178°; C7-C8-C9-O10 9°; C8-C9-O10-H24 62° | 1.29